Computed tautomers (gas phase, 298.15 K, machine-learned potential, ±0.5 kcal/mol)

{"tautomer_a": "COC(=O)C1CCCC(F)O1", "tautomer_b": "COC(O)=C1CCCC(F)O1", "delta_h_a_to_b_kcal_per_mol": 23.9, "delta_g_a_to_b_kcal_per_mol": 23.7, "b_at_equilibrium": "<1"}